Geometry, calculated (isolated molecules, Å, at the energy minimum)

26
C11H12N2S
C -2.1595 1.2181 -0.1287
N 2.5043 -0.5640 0.0017
C -0.0750 -0.6857 -1.5495
H -1.3285 -2.2164 -2.3436
H -3.3123 -1.3373 -1.8999
C 2.5688 1.1263 2.2752
H 2.5957 1.7675 3.1448
H -1.3262 -2.1377 -0.5772
C 0.1661 0.1397 -0.3222
H -2.6550 1.7962 0.6532
C 3.5889 -0.4366 0.7572
H -2.1743 1.8219 -1.0392
H 0.7905 -1.3363 -1.6795
H -2.8929 -0.7016 0.5010
H -4.0102 0.2312 -0.5048
C 1.4299 0.1537 0.3696
S -0.1109 1.7640 1.6860
C 3.6716 0.3842 1.8895
H -0.1346 -0.0396 -2.4288
N -2.5579 -0.7350 -1.6042
C -0.7420 0.9559 0.2787
C -1.3396 -1.5322 -1.4952
C -2.9645 -0.0520 -0.3836
C 1.4253 1.0051 1.4936
H 4.5927 0.4294 2.4515
H 4.4496 -1.0191 0.4542

Structure: c1cnc2c3c(sc2c1)CCNCC3